# Calculated isomers (gas phase, 298.15 K)

## C19H29NO3S (±1.4 kJ/mol)

isomer,enthalpy above the lowest of these (kJ/mol)
C=C[C@@H]1CC[C@@]2(NC(=O)[C@@]34CCOC[C@@]3(S)CO4)CCCCC[C@H]12,102.1
C=C[C@@H]1CC[C@@]2(NC(=O)[C@]34CCOC[C@@]3(S)CO4)CCCCC[C@H]12,11.8
C=C[C@@H]1CC[C@@]2(NC(=O)[C@]34CCOC[C@@]3(S)CO4)CCCCC[C@@H]12,0.0
C=C[C@@H]1CC[C@@]2(NC(=O)[C@]34CCOC[C@]3(S)CO4)CCCCC[C@@H]12,100.1

## C13H19BO4S4 (±1.3 kJ/mol)

isomer,enthalpy above the lowest of these (kJ/mol)
OB(O)c1scc(S)c1[C@@H](O)[C@H]1CC[C@@H]2OCS[C@@H]2CCS1,0.0
OB(O)c1scc(S)c1[C@@H](O)[C@@H]1CC[C@@H]2OCS[C@H]2CCS1,15.5
OB(O)c1scc(S)c1[C@@H](O)[C@@H]1CC[C@@H]2OCS[C@@H]2CCS1,24.2
OB(O)c1scc(S)c1[C@@H](O)[C@@H]1CC[C@H]2OCS[C@H]2CCS1,30.1

## C14H12F4 (±3 kJ/mol)

isomer,enthalpy above the lowest of these (kJ/mol)
FC/C=C/C=C/C=C/c1ccc(C(F)(F)F)cc1,44.2
FC[C@H]1C=C[C@@H](c2ccc(C(F)(F)F)cc2)C=C1,0.0

## C10H11FOS2 (±3 kJ/mol)

isomer,enthalpy above the lowest of these (kJ/mol)
CSCC(=O)SCc1ccc(F)cc1,9.2
CC(=O)CSSCc1ccc(F)cc1,0.0
CSCC(=S)OCc1ccc(F)cc1,67.6
CSCOC(=S)Cc1ccc(F)cc1,63.9